Isomers, computed (gas phase, 298.15 K):

C6H6F2N2O (±0.2 kcal/mol)

isomer	ΔH relative to the lowest isomer listed (kcal/mol)
N#CC/C=N/C(=O)CC(F)F	0.0
N#CC/C=N\C(=O)CC(F)F	0.8

C7H12N2O (±0.5 kcal/mol)

isomer	ΔH relative to the lowest isomer listed (kcal/mol)
CC(C)c1cc(CO)n[nH]1	0.0
COc1cc(C(C)C)[nH]n1	6.4
CN(C)c1ccc(CN)o1	13.9
CC(C)c1cc(CN)on1	18.2
CN(C)c1cocc1CN	20.4
CCc1cc(N(C)C)no1	25.9

C17H23N3OS (±0.3 kcal/mol)

isomer	ΔH relative to the lowest isomer listed (kcal/mol)
CO[C@H](c1ccnc2nccnc12)[C@@H]1CCCC[C@H](S)CC1	0.0
CO[C@H](c1ccnc2nccnc12)[C@H]1CCCC[C@@H](S)CC1	0.7
CO[C@H](c1ccnc2nccnc12)[C@@H]1CCCC[C@@H](S)CC1	0.8
CO[C@H](c1ccnc2nccnc12)[C@H]1CCCC[C@H](S)CC1	0.8

C11H13NO6 (±0.3 kcal/mol)

isomer	ΔH relative to the lowest isomer listed (kcal/mol)
COC(=O)[C@H](O)[C@H](O)Cc1ccc([N+](=O)[O-])cc1	0.0
COC(=O)[C@H](O)[C@@H](O)Cc1ccc([N+](=O)[O-])cc1	0.7

C14H24N6O2 (±0.3 kcal/mol)

isomer	ΔH relative to the lowest isomer listed (kcal/mol)
CC(=O)[C@]1(NC(=O)n2cnnn2)CCCC[C@@H](C(C)C)CN1	0.0
CC(=O)[C@]1(NC(=O)n2cnnn2)CCCC[C@H](C(C)C)CN1	0.4

C15H18ClFN4O3 (±0.3 kcal/mol)

isomer	ΔH relative to the lowest isomer listed (kcal/mol)
Cn1cc(/C(=C\C(C)(C)C(=O)n2nc(F)c(CO)n2)CO)cc1Cl	0.0
Cn1cc(/C(=C/C(C)(C)C(=O)n2nc(F)c(CO)n2)CO)cc1Cl	4.2

C11H25BN4O3 (±0.3 kcal/mol)

isomer	ΔH relative to the lowest isomer listed (kcal/mol)
C[C@H]1[C@H](C[C@@]2(N)CC[C@@H](NO)N2)CNC[C@H]1B(O)O	0.0
C[C@H]1[C@H](C[C@]2(N)CC[C@H](NO)N2)CNC[C@@H]1B(O)O	4.0
C[C@H]1[C@H](C[C@@]2(N)CC[C@@H](NO)N2)CNC[C@@H]1B(O)O	4.6

C11H11NO2 (±0.2 kcal/mol)

isomer	ΔH relative to the lowest isomer listed (kcal/mol)
Cc1ccc([C@H]2NC(=O)[C@@H]2C=O)cc1	0.0
Cc1ccc([C@H]2NC(=O)[C@H]2C=O)cc1	2.2